Calculated bonds broken and formed (gas phase, 298.15 K, bond dissociation enthalpies in kJ/mol, machine-learned potential, ±2 kJ/mol)

C=CCCC(C=O)=NC + CCl → C + C=CC(Cl)CC(C=O)=NC: ΔH -26 kJ/mol
  broken: H-C in C=CCCC(C=O)=NC 358, C-Cl in CCl 350
  formed: H-C in C 438, C-Cl in C=CC(Cl)CC(C=O)=NC 296